## Conformers, computed (gas phase, atoms numbered as in the SMILES, hydrogens last, ±0.1 kcal/mol)

### CC(=O)O[C@H]1C(=O)OC[C@@H]1c1cccs1

conformer: shape | relative energy (kcal/mol)
1: C1-C2-O4-C5 -176°; C2-O4-C5-C6 119°; C9-C10-C11-C12 -111° | 0.00
2: C1-C2-O4-C5 -177°; C2-O4-C5-C6 98°; C9-C10-C11-C12 122° | 0.51
3: C1-C2-O4-C5 174°; C2-O4-C5-C6 -53°; C9-C10-C11-C12 126° | 0.79
4: C1-C2-O4-C5 -175°; C2-O4-C5-C6 103°; C9-C10-C11-C12 -66° | 0.86
5: C1-C2-O4-C5 -179°; C2-O4-C5-C6 168°; C9-C10-C11-C12 -24° | 1.31

### CC(=O)O[C@H]1C(=O)OC[C@H]1c1ccncc1

1: C1-C2-O4-C5 178°; C2-O4-C5-C6 171°; C9-C10-C11-C12 -145° | 0.00
2: C1-C2-O4-C5 -174°; C2-O4-C5-C6 97°; C9-C10-C11-C12 -148° | 1.68
3: C1-C2-O4-C5 178°; C2-O4-C5-C6 -47°; C9-C10-C11-C12 34° | 2.00
4: C1-C2-O4-C5 179°; C2-O4-C5-C6 133°; C9-C10-C11-C12 168° | 2.07
5: C1-C2-O4-C5 177°; C2-O4-C5-C6 133°; C9-C10-C11-C12 168° | 2.09

### CC(=O)O[C@H]1CCOC1=O

1: C1-C2-O4-C5 178°; C2-O4-C5-C6 82° | 0.00
2: C1-C2-O4-C5 173°; C2-O4-C5-C6 150° | 0.13
3: C1-C2-O4-C5 -178°; C2-O4-C5-C6 -66° | 0.50
4: C1-C2-O4-C5 178°; C2-O4-C5-C6 84° | 0.57

18
CC(=O)O[C@H]1CCOC1=O conformer 1, 0.00 kcal/mol
C 0.531 -2.363 -2.036
C 0.411 -1.684 -0.709
O 0.847 -2.085 0.338
O -0.272 -0.523 -0.826
C -0.472 0.174 0.390
C 0.696 1.019 0.856
C -0.035 2.124 1.608
O -1.286 2.300 0.913
C -1.579 1.200 0.183
O -2.558 1.097 -0.488
H 1.053 -1.710 -2.733
H -0.461 -2.549 -2.439
H 1.073 -3.294 -1.918
H -0.784 -0.526 1.168
H 1.207 1.426 -0.016
H 1.404 0.474 1.471
H 0.479 3.079 1.599
H -0.253 1.840 2.638

18
CC(=O)O[C@H]1CCOC1=O conformer 2, 0.13 kcal/mol
C 0.718 -3.095 -0.284
C 0.026 -1.839 -0.711
O -0.580 -1.677 -1.733
O 0.174 -0.873 0.236
C -0.301 0.410 -0.117
C -0.773 1.209 1.077
C -0.526 2.629 0.580
O 0.647 2.545 -0.255
C 0.836 1.269 -0.662
O 1.763 0.914 -1.323
H 0.461 -3.337 0.745
H 0.439 -3.903 -0.950
H 1.793 -2.931 -0.332
H -1.065 0.325 -0.890
H -1.810 1.030 1.344
H -0.136 0.987 1.932
H -0.312 3.341 1.369
H -1.353 2.997 -0.026

18
CC(=O)O[C@H]1CCOC1=O conformer 3, 0.50 kcal/mol
C -1.855 -2.064 0.949
C -1.003 -1.021 0.300
O -0.850 -0.865 -0.885
O -0.394 -0.245 1.217
C 0.406 0.814 0.689
C 1.648 0.398 -0.088
C 1.404 0.932 -1.504
O 0.328 1.880 -1.410
C -0.381 1.699 -0.283
O -1.435 2.218 -0.069
H -2.359 -2.643 0.183
H -2.581 -1.586 1.601
H -1.234 -2.713 1.562
H 0.644 1.412 1.563
H 1.783 -0.680 -0.080
H 2.530 0.856 0.353
H 1.091 0.146 -2.185
H 2.259 1.462 -1.912

18
CC(=O)O[C@H]1CCOC1=O conformer 4, 0.57 kcal/mol
C 1.636 -0.234 2.468
C 1.408 0.254 1.071
O 2.255 0.597 0.291
O 0.085 0.268 0.777
C -0.227 0.765 -0.531
C -0.114 -0.313 -1.588
C -1.465 -1.008 -1.473
O -2.388 0.024 -1.078
C -1.728 1.050 -0.493
O -2.275 2.008 -0.038
H 1.140 0.433 3.170
H 1.202 -1.223 2.589
H 2.701 -0.263 2.667
H 0.345 1.664 -0.730
H 0.734 -0.972 -1.427
H -0.014 0.156 -2.566
H -1.467 -1.779 -0.704
H -1.827 -1.425 -2.407

### CC(=O)O[C@H]1COC(=O)[C@H]1C(C)C

1: C1-C2-O4-C5 179°; C2-O4-C5-C6 80°; C8-C10-C11-C12 169° | 0.00
2: C1-C2-O4-C5 -180°; C2-O4-C5-C6 78°; C8-C10-C11-C12 180° | 1.39
3: C1-C2-O4-C5 -180°; C2-O4-C5-C6 168°; C8-C10-C11-C12 52° | 1.68
4: C1-C2-O4-C5 179°; C2-O4-C5-C6 79°; C8-C10-C11-C12 41° | 1.79
5: C1-C2-O4-C5 -179°; C2-O4-C5-C6 150°; C8-C10-C11-C12 -81° | 2.17